Conformers (computed, isolated molecules, atoms numbered as in the SMILES, hydrogens last, ±0.004 eV)

CO[C@@H](NC(=O)c1ccccc1)c1ccccc1

conformer: shape, energy above the lowest (eV)
1: C1-O2-C3-N4 68°; O2-C3-N4-C5 -102°; C3-N4-C5-O6 0°; N4-C5-C7-C8 -157°; O2-C3-C13-C14 1°, 0.000
2: C1-O2-C3-N4 69°; O2-C3-N4-C5 -104°; C3-N4-C5-O6 1°; N4-C5-C7-C8 -23°; O2-C3-C13-C14 178°, 0.003
3: C1-O2-C3-N4 166°; O2-C3-N4-C5 -137°; C3-N4-C5-O6 2°; N4-C5-C7-C8 158°; O2-C3-C13-C14 -31°, 0.098
4: C1-O2-C3-N4 166°; O2-C3-N4-C5 -128°; C3-N4-C5-O6 -1°; N4-C5-C7-C8 23°; O2-C3-C13-C14 152°, 0.112
5: C1-O2-C3-N4 -54°; O2-C3-N4-C5 -82°; C3-N4-C5-O6 -7°; N4-C5-C7-C8 -159°; O2-C3-C13-C14 -158°, 0.140

CC/C=C/C=C/C=C/[SiH3]

1: C1-C2-C3-C4 119°; C3-C4-C5-C6 180°; C5-C6-C7-C8 180°, 0.000
2: C1-C2-C3-C4 0°; C3-C4-C5-C6 180°; C5-C6-C7-C8 -180°, 0.005
3: C1-C2-C3-C4 -120°; C3-C4-C5-C6 -29°; C5-C6-C7-C8 179°, 0.138
4: C1-C2-C3-C4 -115°; C3-C4-C5-C6 -178°; C5-C6-C7-C8 28°, 0.138
5: C1-C2-C3-C4 118°; C3-C4-C5-C6 32°; C5-C6-C7-C8 28°, 0.270

CC/C=C/C=C/C=C\[SiH3]

1: C1-C2-C3-C4 119°; C3-C4-C5-C6 180°; C5-C6-C7-C8 -179°, 0.000
2: C1-C2-C3-C4 0°; C3-C4-C5-C6 -180°; C5-C6-C7-C8 -179°, 0.004
3: C1-C2-C3-C4 -118°; C3-C4-C5-C6 -179°; C5-C6-C7-C8 37°, 0.123
4: C1-C2-C3-C4 118°; C3-C4-C5-C6 28°; C5-C6-C7-C8 -179°, 0.134
5: C1-C2-C3-C4 -117°; C3-C4-C5-C6 31°; C5-C6-C7-C8 -180°, 0.135

CC/C=C/C=C\C=C/[SiH3]

1: C1-C2-C3-C4 118°; C3-C4-C5-C6 180°; C5-C6-C7-C8 -179°, 0.000
2: C1-C2-C3-C4 0°; C3-C4-C5-C6 -180°; C5-C6-C7-C8 -178°, 0.002
3: C1-C2-C3-C4 -117°; C3-C4-C5-C6 -173°; C5-C6-C7-C8 50°, 0.095
4: C1-C2-C3-C4 1°; C3-C4-C5-C6 -176°; C5-C6-C7-C8 51°, 0.099
5: C1-C2-C3-C4 117°; C3-C4-C5-C6 -174°; C5-C6-C7-C8 51°, 0.103

CC/C=C/C=C\C=C\[SiH3]

1: C1-C2-C3-C4 119°; C3-C4-C5-C6 180°; C5-C6-C7-C8 -180°, 0.000
2: C1-C2-C3-C4 0°; C3-C4-C5-C6 -180°; C5-C6-C7-C8 -180°, 0.002
3: C1-C2-C3-C4 118°; C3-C4-C5-C6 43°; C5-C6-C7-C8 -174°, 0.132
4: C1-C2-C3-C4 119°; C3-C4-C5-C6 -42°; C5-C6-C7-C8 174°, 0.136
5: C1-C2-C3-C4 1°; C3-C4-C5-C6 44°; C5-C6-C7-C8 -174°, 0.143

CC(C)(CC1CC1)C(N)=O

1: C1-C2-C4-C5 -59°; C2-C4-C5-C6 -154°; C1-C2-C8-N9 -2°; C2-C8-N9-H24 7°, 0.000
2: C1-C2-C4-C5 -63°; C2-C4-C5-C6 93°; C1-C2-C8-N9 -178°; C2-C8-N9-H24 -3°, 0.054
3: C1-C2-C4-C5 -58°; C2-C4-C5-C6 -154°; C1-C2-C8-N9 -172°; C2-C8-N9-H24 172°, 0.057
4: C1-C2-C4-C5 59°; C2-C4-C5-C6 -161°; C1-C2-C8-N9 -60°; C2-C8-N9-H24 179°, 0.106